**Computed proton affinities of Nc1cncc(Cl)c1 (gas phase, 298.15 K, ±0.02 eV)**

ion formed,atom,proton affinity (eV)
Nc1c[nH+]cc(Cl)c1,N,9.659
[NH3+]c1cncc(Cl)c1,N,8.640